Enthalpies of isomers of C16H21ClN4 (calculated, gas phase, 298.15 K, ±0.3 kcal/mol)

isomer	ΔH relative to the lowest isomer listed (kcal/mol)
NNc1cccc2c1[C@H](C[C@@H](Cl)Cn1ccnc1)CCC2	0.0
NNc1cccc2c1[C@H](C[C@H](Cl)Cn1ccnc1)CCC2	0.4